Calculated reaction energies (gas phase, 298.15 K, ±3 kJ/mol)

reaction	reaction enthalpy (kJ/mol)	Gibbs energy of reaction (kJ/mol)
CS(=O)(=O)c1coc(-c2ccccc2)n1 + O[N+](=O)[O-] → CS(=O)(=O)c1nc(-c2ccccc2)oc1[N+](=O)[O-] + O	-67.1	-60.6
CS(=O)(=O)c1coc(-c2ccccc2)n1 + ClCl → O=S(=O)(CCl)c1coc(-c2ccccc2)n1 + Cl	-96.2	-93.1
CS(=O)(=O)c1coc(-c2ccccc2)n1 + ClCl → CS(=O)(=O)c1nc(-c2ccccc2)oc1Cl + Cl	-97.6	-95.1
CS(=O)(=O)c1coc(-c2ccccc2)n1 + ClCl → CS(=O)(=O)c1coc(-c2ccccc2Cl)n1 + Cl	-104.1	-101.0
CS(=O)(=O)c1coc(C#N)n1 + ClCl → CS(=O)(=O)c1nc(C#N)oc1Cl + Cl	-94.5	-91.7
CS(=O)(=O)c1coc(C#N)n1 + C → C#N + Cc1nc(S(C)(=O)=O)co1	-20.1	-23.4
CS(=O)(=O)c1coc(C#N)n1 + ClCl → N#Cc1nc(S(=O)(=O)CCl)co1 + Cl	-94.3	-91.5
CS(=O)(=O)c1coc(C#N)n1 + O → CS(=O)(=O)c1coc(C(N)=O)n1	-108.6	-61.5
CS(=O)(=O)c1coc(C(=O)O)n1 + CO → COC(=O)c1nc(S(C)(=O)=O)co1 + O	-23.6	-19.4
CS(=O)(=O)c1coc(C(=O)O)n1 + ClCl → CS(=O)(=O)c1nc(C(=O)O)oc1Cl + Cl	-95.2	-92.6
CS(=O)(=O)c1coc(C(=O)O)n1 + O[N+](=O)[O-] → CS(=O)(=O)c1nc(C(=O)O)oc1[N+](=O)[O-] + O	-56.4	-50.6
CS(=O)(=O)c1coc(C(=O)O)n1 + C → Cc1nc(S(C)(=O)=O)co1 + O=CO	-6.8	-17.6
CS(=O)(=O)c1coc(C(F)(F)F)n1 + ClCl → CS(=O)(=O)c1nc(C(F)(F)F)oc1Cl + Cl	-95.0	-92.2
CS(=O)(=O)c1coc(C(F)(F)F)n1 + ClCl → O=S(=O)(CCl)c1coc(C(F)(F)F)n1 + Cl	-94.6	-91.6
CS(=O)(=O)c1coc(C(F)(F)F)n1 + O[N+](=O)[O-] → CS(=O)(=O)c1nc(C(F)(F)F)oc1[N+](=O)[O-] + O	-54.7	-48.1
CS(=O)(=O)c1coc(C(F)(F)F)n1 + C → Cc1nc(S(C)(=O)=O)co1 + FC(F)F	-29.1	-38.1